Reaction energies (calculated, isolated molecules, 298.15 K, ±3 kJ/mol):

reaction	type	ΔH (kJ/mol)	Gibbs energy of reaction (kJ/mol)	log10 K
O=C1OCC1B(O)O + ClCl = O=C1OCC1(Cl)B(O)O + Cl	chlorination of a saturated carbon	-102.8	-100.3	17.6
O=C1OCC1B(O)O + ClCl = O=C1OC(Cl)C1B(O)O + Cl	chlorination of a saturated carbon	-124.5	-122.7	21.5
COCC(O)CN + ClCl = COCC(O)(Cl)CN + Cl	chlorination of a saturated carbon	-153.3	-150.7	26.4
COCC(O)CN = COCC(=O)CN + [H][H]	loss of hydrogen from the alcohol	73.3	29.7	-5.2
COCC(O)CN + C = CN + COCC(C)O	exchange of groups with methane	20.7	9.8	-1.7
COCC(O)CN = COC=CCN + O	loss of water	39.6	-9.2	1.6
COCC(O)CN + C = CCOC + NCCO	exchange of groups with methane	26.0	15.1	-2.6
COCC(O)CN + ClCl = NCC(O)COCCl + Cl	chlorination of a saturated carbon	-134.6	-134.0	23.5
COCC(O)CN = COCC=CN + O	loss of water	29.8	-19.1	3.3
CC(C=O)OC(F)(F)F + NO = CC(C=NO)OC(F)(F)F + O	oxime formation	-57.4	-50.7	8.9
CC(C=O)OC(F)(F)F + C#N = CC(OC(F)(F)F)C(O)C#N	addition of hydrogen cyanide to the carbonyl group	-59.7	-11.5	2.0
CC(C=O)OC(F)(F)F + O = CC(OC(F)(F)F)C(O)O	hydration of the carbonyl group	-40.1	9.4	-1.6
CC(C=O)OC(F)(F)F + CO = COC(O)C(C)OC(F)(F)F	addition of methanol to the carbonyl group	-59.2	-4.0	0.7
CC(C=O)OC(F)(F)F + CN = CN=CC(C)OC(F)(F)F + O	imine formation with methylamine	-27.2	-21.1	3.7
CC(C=O)OC(F)(F)F + [H][H] = CC(CO)OC(F)(F)F	hydrogenation of the C=O bond	-86.6	-49.0	8.6
CC(C=O)OC(F)(F)F + ClCl = CC(Cl)(C=O)OC(F)(F)F + Cl	chlorination of a saturated carbon	-110.7	-105.6	18.5
CC(C=O)OC(F)(F)F + ClCl = O=CC(CCl)OC(F)(F)F + Cl	chlorination of a saturated carbon	-104.2	-101.8	17.8
C=CC=C(SC)C(=O)S + C=C = CSC1(C(=O)S)C=CCCC1	Diels-Alder reaction with ethylene	-159.0	-99.9	17.5
C=CC=C(SC)C(=O)S + O = C=CC(O)C(SC)C(=O)S	addition of water to the C=C bond	-13.5	34.7	-6.1
C=CC=C(SC)C(=O)S + Br = C=CC(Br)C(SC)C(=O)S	addition of hydrogen bromide to the C=C bond	-31.9	12.1	-2.1
C=CC=C(SC)C(=O)S + Cl = C=CC(Cl)C(SC)C(=O)S	addition of hydrogen chloride to the C=C bond	-29.3	15.5	-2.7
C=CC=C(SC)C(=O)S + O = CSC(=CC(C)O)C(=O)S	addition of water to the C=C bond	-31.4	17.1	-3.0
C=CC=C(SC)C(=O)S + BrBr = C=CC(Br)C(Br)(SC)C(=O)S	addition of bromine to the C=C bond	-57.2	-8.0	1.4
C=CC=C(SC)C(=O)S + C = C=C(SC)C(=O)S + C=CC	exchange of groups with methane	41.5	31.9	-5.6
C=CC=C(SC)C(=O)S + OO = C=CC=C(C(=O)S)S(C)=O + O	oxidation of the sulfur atom with hydrogen peroxide	-202.4	-195.7	34.3
CN(C)C1CCN(S)C1 + ClCl = CN(C)C1CN(S)CC1Cl + Cl	chlorination of a saturated carbon	-124.2	-121.1	21.2
CN(C)C1CCN(S)C1 + ClCl = CN(C)C1CCN(S)C1Cl + Cl	chlorination of a saturated carbon	-145.3	-142.6	25.0